Calculated positions (Å), displacements from the relaxed shape (Å), forces (eV/Å, ±0.009) and work on the way back, half of force times distance (eV), distorted molecules. Atoms in the order of the SMILES, hydrogens last

**Cl[C@@H]1C=CCOO1**

12
positions, displacements, forces, work
Cl -2.197 -0.502 1.274 0.190 0.004 -0.006 -7.163 -3.952 1.319 0.692
C -0.809 0.252 1.264 -0.042 -0.027 0.107 3.215 -6.056 -6.787 0.349
C -0.807 0.778 -0.050 -0.192 -0.143 0.131 5.372 6.585 -10.051 1.645
C 0.437 0.712 -0.969 0.135 0.249 0.060 -6.621 -7.944 14.007 1.016
C 0.898 -0.725 -0.606 -0.178 0.045 0.079 2.509 -4.475 -2.605 0.427
O 0.341 -1.707 0.505 -0.080 -0.202 0.172 0.120 5.174 -1.804 0.683
O 0.252 -0.580 1.498 -0.015 0.015 0.042 1.545 -0.914 2.264 -0.029
H -0.831 0.980 1.801 -0.095 -0.025 -0.165 0.703 7.951 7.463 0.748
H -1.234 1.750 -0.626 0.014 -0.017 -0.225 -0.645 -2.061 2.919 0.315
H 0.580 0.931 -1.846 0.092 -0.014 0.132 0.978 3.062 -9.115 0.578
H 1.104 -1.636 -1.407 0.010 -0.170 0.118 -1.684 2.465 0.740 0.174
H 1.938 -0.669 -0.481 -0.167 -0.128 -0.085 1.669 0.163 1.648 0.220

Sum of the work: 6.818 eV. Energy above the relaxed shape: 6.957 eV

**Cc1ccc(C(=N)CS(C)(=O)=O)cc1**

27
positions, displacements, forces, work
C 2.068 -1.666 3.635 0.008 -0.008 -0.059 -1.218 0.979 2.915 0.095
C 1.196 -1.229 2.519 -0.022 -0.015 -0.013 0.483 1.840 -1.472 0.010
C 1.549 -0.013 1.804 0.038 0.026 -0.037 -3.272 -4.012 0.525 0.124
C 0.726 0.378 0.738 -0.018 0.009 -0.019 2.009 1.162 0.642 0.019
C -0.312 -0.426 0.338 0.019 -0.018 0.014 0.720 0.296 0.557 -0.008
C -1.113 -0.044 -0.790 0.036 -0.027 0.060 -1.382 -1.020 -2.742 0.093
N -1.694 -0.853 -1.632 0.004 -0.017 0.031 0.694 0.467 0.555 -0.006
C -1.328 1.418 -1.137 0.066 -0.033 -0.034 -4.103 -0.336 1.548 0.156
S -0.413 2.135 -2.327 -0.052 -0.018 0.054 6.421 3.322 -4.584 0.321
C -0.951 1.500 -3.916 -0.040 0.119 -0.049 3.390 -4.366 2.696 0.394
O 1.040 1.694 -2.156 0.047 -0.051 -0.021 -3.915 0.911 0.040 0.116
O -0.630 3.609 -2.484 0.054 0.061 -0.037 -0.161 -2.956 1.463 0.122
C -0.556 -1.605 1.060 0.077 -0.022 0.043 -6.810 0.764 -6.269 0.405
C 0.039 -1.976 2.110 -0.091 0.000 0.003 5.274 -1.438 5.899 0.231
H 2.564 -0.815 4.180 0.002 -0.004 0.020 -0.411 -0.484 -0.869 0.008
H 1.388 -2.073 4.460 -0.067 0.084 0.011 1.102 -0.069 -1.108 0.046
H 2.856 -2.336 3.382 0.029 0.023 0.015 0.284 -0.804 -0.304 0.007
H 2.388 0.473 2.133 0.038 -0.094 -0.021 1.783 1.437 0.450 0.038
H 1.074 1.299 0.247 0.062 0.029 0.025 -0.757 -0.528 -0.197 0.034
H -1.436 -1.837 -1.483 0.015 -0.043 -0.062 -0.157 0.368 0.359 0.020
H -2.454 1.631 -1.482 -0.031 0.023 -0.064 2.295 -0.638 0.987 0.074
H -1.114 2.021 -0.273 0.071 -0.053 -0.038 -0.131 0.538 0.455 0.028
H -1.931 1.696 -3.988 0.003 0.008 0.074 -3.351 1.045 -0.907 0.034
H -0.851 0.342 -3.700 -0.011 0.038 0.058 -0.289 2.027 -0.826 -0.016
H -0.242 1.766 -4.683 0.002 0.018 -0.040 -0.125 0.498 0.007 -0.004
H -1.539 -2.140 0.742 -0.051 0.038 0.021 1.861 0.676 0.461 0.030
H -0.178 -2.879 2.683 -0.047 -0.001 0.040 -0.233 0.319 -0.280 0.000

Sum of the work: 2.370 eV. Energy above the relaxed shape: 2.386 eV

**C=CC/C(=C/CC#N)C1CC1**

24
positions, displacements, forces, work
C 3.116 -1.132 -1.320 0.035 -0.183 -0.014 2.754 2.092 1.812 0.156
C 1.831 -0.808 -1.454 0.014 -0.035 0.234 0.090 3.408 -6.081 0.770
C 0.512 -1.168 -0.954 -0.114 0.156 0.005 2.486 -3.675 2.573 0.422
C -0.337 -0.021 -0.467 -0.105 0.197 -0.075 11.835 -7.292 0.430 1.356
C -1.422 0.086 -0.903 0.048 0.107 -0.048 -13.743 -0.481 -5.923 0.213
C -2.248 1.140 -0.459 0.136 0.037 -0.013 -7.740 -1.069 -0.655 0.542
C -3.470 0.707 0.643 0.036 0.081 0.273 31.350 12.517 -12.124 0.584
N -4.356 0.333 0.892 0.020 0.101 -0.128 -29.479 -12.325 9.259 1.510
C 0.335 0.556 0.524 -0.082 -0.072 -0.126 5.545 7.248 9.217 1.069
C 0.893 -0.063 1.984 0.038 -0.048 0.043 0.033 3.390 -2.564 0.136
C -0.249 0.854 1.988 0.027 -0.119 0.047 -3.867 5.004 -0.971 0.373
H 3.460 -1.370 -0.272 0.139 0.162 0.154 -0.217 -0.897 -1.265 0.185
H 4.016 -0.567 -1.935 0.114 -0.044 -0.072 -2.763 -1.636 1.320 0.169
H 1.684 -0.100 -2.381 0.080 0.079 0.190 0.368 -1.187 1.185 -0.080
H 1.064 -1.861 -0.147 0.089 0.108 0.002 -2.515 1.024 -0.113 0.057
H 0.012 -1.920 -1.557 -0.014 0.011 0.081 -0.123 0.358 -0.611 0.022
H -2.013 -0.588 -1.635 -0.144 0.118 -0.041 1.831 0.778 1.064 0.108
H -1.819 1.858 0.029 0.026 0.000 -0.091 2.890 4.207 2.438 0.073
H -2.860 1.566 -1.334 -0.061 -0.019 -0.002 0.716 -0.489 1.481 0.019
H 1.207 1.469 0.383 0.104 0.097 0.118 -2.680 -2.718 -0.492 0.300
H 0.595 -1.010 2.166 -0.001 0.042 0.077 -0.030 -3.122 0.701 0.039
H 1.874 0.396 2.231 0.070 0.109 -0.128 -0.861 -1.032 0.049 0.090
H -0.081 2.223 2.344 0.019 0.272 -0.021 -0.563 -4.485 -0.809 0.607
H -1.588 0.583 2.102 -0.321 0.006 -0.001 4.685 0.380 0.078 0.751

Sum of the work: 9.468 eV. Energy above the relaxed shape: 10.598 eV

**C/N=C(/CC(F)(F)F)C(F)F**

17
positions, displacements, forces, work
C 0.758 2.284 0.518 0.005 0.006 -0.003 -0.483 -0.356 0.839 0.004
N 0.604 1.184 -0.403 -0.008 0.013 0.008 -0.438 -0.508 0.156 0.001
C -0.224 0.251 -0.155 -0.023 0.024 0.026 0.270 -0.984 -1.683 0.037
C -0.303 -0.909 -1.210 -0.025 0.000 -0.042 1.658 0.246 3.867 0.102
C 0.640 -2.052 -0.736 0.012 0.000 0.039 -0.751 0.775 -1.419 0.032
F 0.385 -2.456 0.520 -0.012 0.009 0.040 0.381 0.145 -0.623 0.014
F 0.449 -3.093 -1.577 0.001 0.009 0.004 0.284 0.019 0.655 -0.002
F 1.926 -1.684 -0.843 0.011 0.027 0.000 -0.445 -0.363 0.470 0.007
C -1.118 0.170 1.051 -0.022 0.003 0.000 0.144 0.558 0.680 0.001
F -1.943 -0.900 0.984 -0.017 -0.001 -0.007 0.093 0.331 0.039 0.001
F -1.896 1.313 1.047 -0.017 0.035 -0.048 0.234 -0.758 0.322 0.023
H 0.464 2.091 1.567 -0.004 0.037 0.017 0.103 -0.054 -0.453 0.005
H 0.155 3.100 0.171 0.020 -0.004 -0.001 -0.281 0.472 -0.222 0.004
H 1.777 2.583 0.498 -0.012 -0.020 -0.001 0.807 0.296 -0.006 0.008
H -1.251 -1.324 -1.298 0.036 -0.018 -0.049 -1.701 -0.579 -0.098 0.023
H 0.041 -0.529 -2.105 -0.016 0.019 0.030 0.807 0.615 -1.839 0.028
H -0.535 0.112 2.006 0.000 0.005 0.023 -0.685 0.144 -0.686 0.008

Sum of the work: 0.295 eV. Energy above the relaxed shape: 0.297 eV